**Bonds broken and formed (calculated, isolated molecules, 298.15 K, bond dissociation enthalpies in kJ/mol, ±2 kJ/mol)**

CC(C)c1cnccn1 + Cl → CC(C)(Cl)c1cnccn1 + [H][H]; broken C-H in CC(C)c1cnccn1 361, Cl-H in Cl 431; formed C-Cl in CC(C)(Cl)c1cnccn1 298, H-H in [H][H] 435; ΔH 792 - 733 = 59 kJ/mol

N#Cc1ccc(CO[SiH3])cc1 + ClCl → [SiH3]OCCl + N#Cc1ccc(Cl)cc1; broken C-C in N#Cc1ccc(CO[SiH3])cc1 420, Cl-Cl in ClCl 242; formed C-Cl in [SiH3]OCCl 347, C-Cl in N#Cc1ccc(Cl)cc1 404; ΔH 662 - 751 = -89 kJ/mol